Reaction enthalpies from bond strengths (computed, isolated molecules, 298.15 K, bond dissociation enthalpies in kcal/mol, from a machine-learned potential, ±0.5 kcal/mol)

CC(=O)c1ccc(CO)o1 + ammonia, N → hydroxylamine, NO + CC(=O)c1ccc(C)o1: ΔH 33.6 kcal/mol
  broken: O-C in CC(=O)c1ccc(CO)o1 75.9, N-H in ammonia, N 107.2
  formed: O-N in hydroxylamine, NO 63.6, C-H in CC(=O)c1ccc(C)o1 85.9

CC(=O)c1ccc(S)o1 + chloromethane, CCl → methane, C + CC(=O)c1oc(S)cc1Cl: ΔH -0.2 kcal/mol
  broken: H-C in CC(=O)c1ccc(S)o1 121.0, C-Cl in chloromethane, CCl 83.6
  formed: H-C in methane, C 104.7, C-Cl in CC(=O)c1oc(S)cc1Cl 100.1

CC(C)(C)c1ccc(C(C)(C)C)o1 + hydrogen sulfide, S → CC(C)(C)c1ccc(S)o1 + isobutane, CC(C)C: ΔH 8.7 kcal/mol
  broken: C-C in CC(C)(C)c1ccc(C(C)(C)C)o1 109.5, S-H in hydrogen sulfide, S 90.9
  formed: C-S in CC(C)(C)c1ccc(S)o1 94.9, C-H in isobutane, CC(C)C 96.8

CC(C)(C)c1ccc(S)o1 + hydrogen bromide, Br → bromomethane, CBr + CC(C)c1ccc(S)o1: ΔH 7.5 kcal/mol
  broken: C-C in CC(C)(C)c1ccc(S)o1 73.0, Br-H in hydrogen bromide, Br 87.2
  formed: C-Br in bromomethane, CBr 70.2, C-H in CC(C)c1ccc(S)o1 82.5